Calculated conformers (gas phase, atoms numbered as in the SMILES, hydrogens last, ±0.1 kcal/mol):

**CC[C@@H](CC[C@@H](CN1C[C@@H](N)C[C@H](Br)C1)B(O)O)n1nnc(F)n1**

conformer: shape | energy above the lowest (kcal/mol)
1: C1-C2-C3-C4 -49°; C2-C3-C4-C5 -65°; C3-C4-C5-C6 180°; C4-C5-C6-C7 -65°; C5-C6-C7-N8 -47°; C7 on N8 equatorial; N11 on C10 equatorial; Br14 on C13 axial | 0.00
2: C1-C2-C3-C4 -54°; C2-C3-C4-C5 -177°; C3-C4-C5-C6 54°; C4-C5-C6-C7 51°; C5-C6-C7-N8 86°; hydrogen bond O18-H···N8 1.83 Å | 3.63
3: C1-C2-C3-C4 -58°; C2-C3-C4-C5 -176°; C3-C4-C5-C6 54°; C4-C5-C6-C7 161°; C5-C6-C7-N8 166° | 6.12
4: C1-C2-C3-C4 -52°; C2-C3-C4-C5 -59°; C3-C4-C5-C6 -178°; C4-C5-C6-C7 180°; C5-C6-C7-N8 166° | 8.60
5: C1-C2-C3-C4 -180°; C2-C3-C4-C5 -176°; C3-C4-C5-C6 -172°; C4-C5-C6-C7 -59°; C5-C6-C7-N8 -153° | 9.06

**CC[C@@H](CC[C@@H](CN1C[C@H](N)C[C@@H](Br)C1)B(O)O)n1nnc(F)n1**

1: C1-C2-C3-C4 -180°; C2-C3-C4-C5 -177°; C3-C4-C5-C6 -180°; C4-C5-C6-C7 161°; C5-C6-C7-N8 180°; C7 on N8 equatorial; N11 on C10 axial; Br14 on C13 equatorial; hydrogen bond O17-H···N8 1.88 Å | 0.00
2: C1-C2-C3-C4 98°; C2-C3-C4-C5 -60°; C3-C4-C5-C6 179°; C4-C5-C6-C7 67°; C5-C6-C7-N8 179°; C7 on N8 equatorial; N11 on C10 axial; Br14 on C13 equatorial; hydrogen bond O17-H···N8 1.82 Å | 4.96
3: C1-C2-C3-C4 179°; C2-C3-C4-C5 -59°; C3-C4-C5-C6 -63°; C4-C5-C6-C7 156°; C5-C6-C7-N8 -63°; C7 on N8 equatorial; N11 on C10 axial; Br14 on C13 equatorial | 9.12
4: C1-C2-C3-C4 -179°; C2-C3-C4-C5 -176°; C3-C4-C5-C6 -140°; C4-C5-C6-C7 -62°; C5-C6-C7-N8 -157°; C7 on N8 equatorial; N11 on C10 axial; Br14 on C13 equatorial | 9.66
5: C1-C2-C3-C4 172°; C2-C3-C4-C5 64°; C3-C4-C5-C6 -169°; C4-C5-C6-C7 -55°; C5-C6-C7-N8 173°; C7 on N8 equatorial; N11 on C10 axial; Br14 on C13 equatorial | 10.45

**CC[C@@H](CCO)[C@H]1C[C@@H]1C#CS(C)(=O)=O**

1: C1-C2-C3-C4 63°; C2-C3-C4-C5 -180°; C3-C4-C5-O6 179°; C4-C5-O6-H26 -60°; C2-C3-C7-C8 75° | 0.00
2: C1-C2-C3-C4 61°; C2-C3-C4-C5 174°; C3-C4-C5-O6 -80°; C4-C5-O6-H26 164°; C2-C3-C7-C8 74° | 0.15
3: C1-C2-C3-C4 177°; C2-C3-C4-C5 -64°; C3-C4-C5-O6 -60°; C4-C5-O6-H26 76°; C2-C3-C7-C8 90° | 0.26
4: C1-C2-C3-C4 169°; C2-C3-C4-C5 50°; C3-C4-C5-O6 59°; C4-C5-O6-H26 171°; C2-C3-C7-C8 91° | 0.40
5: C1-C2-C3-C4 56°; C2-C3-C4-C5 60°; C3-C4-C5-O6 180°; C4-C5-O6-H26 -175°; C2-C3-C7-C8 87° | 0.49

**CC[C@@H](CCO)[C@@H]1CCS[C@@H]([C@@H](C)c2nncs2)C1**

1: C1-C2-C3-C4 50°; C2-C3-C4-C5 59°; C3-C4-C5-O6 73°; C4-C5-O6-H30 178°; C2-C3-C7-C8 180°; C3 on C7 axial; C12 on C11 equatorial | 0.00
2: C1-C2-C3-C4 -59°; C2-C3-C4-C5 -174°; C3-C4-C5-O6 -89°; C4-C5-O6-H30 127°; C2-C3-C7-C8 58°; hydrogen bond O6-H···N15 1.97 Å | 1.24
3: C1-C2-C3-C4 118°; C2-C3-C4-C5 -148°; C3-C4-C5-O6 55°; C4-C5-O6-H30 175°; C2-C3-C7-C8 -173°; C3 on C7 axial; C12 on C11 equatorial | 2.04
4: C1-C2-C3-C4 -61°; C2-C3-C4-C5 -52°; C3-C4-C5-O6 -169°; C4-C5-O6-H30 -62°; C2-C3-C7-C8 172° | 3.70
5: C1-C2-C3-C4 -61°; C2-C3-C4-C5 -51°; C3-C4-C5-O6 -174°; C4-C5-O6-H30 58°; C2-C3-C7-C8 172° | 3.98

**CC[C@@H](CCO)[C@@H]1CCS[C@H]([C@@H](C)c2nncs2)C1**

1: C1-C2-C3-C4 65°; C2-C3-C4-C5 -180°; C3-C4-C5-O6 -83°; C4-C5-O6-H30 -175°; C2-C3-C7-C8 66°; C3 on C7 equatorial; C12 on C11 equatorial | 0.00
2: C1-C2-C3-C4 -178°; C2-C3-C4-C5 -59°; C3-C4-C5-O6 -174°; C4-C5-O6-H30 58°; C2-C3-C7-C8 -61°; C3 on C7 equatorial; C12 on C11 equatorial | 1.01
3: C1-C2-C3-C4 61°; C2-C3-C4-C5 176°; C3-C4-C5-O6 169°; C4-C5-O6-H30 177°; C2-C3-C7-C8 64°; C3 on C7 equatorial; C12 on C11 equatorial | 2.65
4: C1-C2-C3-C4 69°; C2-C3-C4-C5 -122°; C3-C4-C5-O6 177°; C4-C5-O6-H30 61°; C2-C3-C7-C8 -61°; C3 on C7 equatorial; C12 on C11 equatorial | 2.89
5: C1-C2-C3-C4 -64°; C2-C3-C4-C5 -59°; C3-C4-C5-O6 -57°; C4-C5-O6-H30 -179°; C2-C3-C7-C8 -91°; C3 on C7 equatorial; C12 on C11 equatorial | 3.24

**CC[C@@H](CCO)[C@@H]1CCS[C@H]([C@H](C)c2nncs2)C1**

1: C1-C2-C3-C4 176°; C2-C3-C4-C5 -56°; C3-C4-C5-O6 -54°; C4-C5-O6-H30 -177°; C2-C3-C7-C8 86°; C3 on C7 equatorial; C12 on C11 equatorial | 0.00
2: C1-C2-C3-C4 173°; C2-C3-C4-C5 -171°; C3-C4-C5-O6 53°; C4-C5-O6-H30 177°; C2-C3-C7-C8 85°; C3 on C7 equatorial; C12 on C11 equatorial | 0.75
3: C1-C2-C3-C4 59°; C2-C3-C4-C5 64°; C3-C4-C5-O6 76°; C4-C5-O6-H30 72°; C2-C3-C7-C8 -50° | 0.75
4: C1-C2-C3-C4 174°; C2-C3-C4-C5 -160°; C3-C4-C5-O6 66°; C4-C5-O6-H30 -65°; C2-C3-C7-C8 87°; C3 on C7 equatorial; C12 on C11 equatorial | 1.25
5: C1-C2-C3-C4 -64°; C2-C3-C4-C5 -51°; C3-C4-C5-O6 -175°; C4-C5-O6-H30 59°; C2-C3-C7-C8 170°; C3 on C7 equatorial; C12 on C11 equatorial | 1.47